## Isomers, computed (gas phase, 298.15 K)

### C4H6N4O (±0.018 eV)

isomer: enthalpy above the lowest of these (eV)
- CO/N=C\c1cnn[nH]1: 3.135
- Cc1cnn(/C=N\O)n1: 2.809
- Nc1cn[nH]c1/C=N\O: 2.324
- Cc1nnc(/C=N\O)[nH]1: 1.972
- Nc1c[nH]c(/C=N\O)n1: 1.582
- CC(=O)Nc1cnn[nH]1: 0.771
- CNc1ncn(C=O)n1: 0.630
- Cn1cnc(C(N)=O)n1: 0.000

### C14H18O2 (±0.011 eV)

- O=C(O)[C@H]1CC[C@@H](Cc2ccccc2)CC1: 0.221
- O=C(O)[C@H]1CC[C@H](Cc2ccccc2)CC1: 0.000

### C11H13N (±0.02 eV)

- CC#CCCc1ccc(N)cc1: 1.049
- C=Cc1cc(C=C)nc(CC)c1: 0.542
- Nc1ccc([C@@H]2C=CCC2)cc1: 0.000